## Enthalpies of homolysis, computed (gas phase, 298.15 K, some bonds left out, ±0.02 eV)

### C=CC(O)=CC(=O)CC1CCC1

bond	radicals formed	enthalpy of homolysis (eV)
C-O	C=C[C]=CC(=O)CC1CCC1 + [OH]	4.832
C-C	[CH]=C(O)C=C + O=[C]CC1CCC1	4.749
C-C	C=CC(O)=C[C]=O + [CH2]C1CCC1	3.804
C-C	[CH2]C(=O)C=C(O)C=C + [CH]1CCC1	3.668
C-H	[CH]=CC(O)=CC(=O)CC1CCC1 + [H]	4.884
C-H	C=[C]C(O)=CC(=O)CC1CCC1 + [H]	4.853
O-H	C=CC([O])=CC(=O)CC1CCC1 + [H]	4.196
C-H	C=CC(O)=[C]C(=O)CC1CCC1 + [H]	5.041
C-H	C=CC(O)=CC(=O)[CH]C1CCC1 + [H]	3.913
C-H	C=CC(O)=CC(=O)C[C]1CCC1 + [H]	4.279
C-H	C=CC(O)=CC(=O)CC1[CH]CC1 + [H]	4.366
C-H	C=CC(O)=CC(=O)CC1C[CH]C1 + [H]	4.336

### N#CCOC(=O)O

bond	radicals formed	enthalpy of homolysis (eV)
C-C	[C]#N + [CH2]OC(=O)O	4.942
C-O	[CH2]C#N + [O]C(=O)O	3.302
C-O	N#CC[O] + O=[C]O	4.381
C-O	N#CCO[C]=O + [OH]	4.898
C-H	N#C[CH]OC(=O)O + [H]	3.955
O-H	N#CCOC([O])=O + [H]	4.861